Heats of reaction (calculated, gas phase, 298.15 K, from a machine-learned potential, ±4 kJ/mol)

reaction	reaction enthalpy (kJ/mol)
CN(C)c1nnc(NCCC2(C)CCOC2)o1 + ClCl = CN(C)c1nnc(NC(Cl)CC2(C)CCOC2)o1 + Cl	-123
CN(C)c1nnc(NCCC2(C)CCOC2)o1 + C = CCC1(C)CCOC1 + CNc1nnc(N(C)C)o1	30
CN(C)c1nnc(NCCC2(C)CCOC2)o1 + ClCl = CN(C)c1nnc(NCCC2(C)COCC2Cl)o1 + Cl	-117